**Computed tautomers (isolated molecules, 298.15 K, ±0.5 kcal/mol)**

tautomer A: tautomer B | ΔH (A to B) (kcal/mol) | ΔG (A to B) (kcal/mol) | B at equilibrium (%)
OCC=C(O)Cc1cccs1: O=C(CCO)Cc1cccs1 | -9.7 | -9.9 | >99
OCCC(O)=Cc1cccs1: O=C(CCO)Cc1cccs1 | -6.4 | -6.8 | >99